Bonds broken and formed (calculated, gas phase, 298.15 K, bond dissociation enthalpies in kJ/mol, from a machine-learned potential, ±2 kJ/mol)

CSC1CCC(=O)C(N(C)C)C1 + Br → CBr + CN(C)C1CC(S)CCC1=O; broken C-S in CSC1CCC(=O)C(N(C)C)C1 303.7, Br-H in Br 364.7; formed C-Br in CBr 293.5, S-H in CN(C)C1CC(S)CCC1=O 367.4; ΔH 668.4 - 660.9 = 7.5 kJ/mol

CSC1CCC(=O)C(N)C1 + CCl → C + NC1CC(SCCl)CCC1=O; broken H-C in CSC1CCC(=O)C(N)C1 391.6, C-Cl in CCl 349.7; formed H-C in C 438.0, C-Cl in NC1CC(SCCl)CCC1=O 317.3; ΔH 741.3 - 755.3 = -14.0 kJ/mol